**Reaction energies (calculated, gas phase, 298.15 K, ±0.03 eV)**

reaction,reaction enthalpy (eV),ΔG (eV)
COCC1CC1B(O)O + [H][H] -> COCCCCB(O)O,-1.466,-1.112
COCC1CC1B(O)O + ClCl -> COC(Cl)C1CC1B(O)O + Cl,-1.470,-1.481
COCC1CC1C(=O)O + ClCl -> COCC1C(Cl)C1C(=O)O + Cl,-1.083,-1.060
COCC1CC1C(=O)O + [H][H] -> COCCC(C)C(=O)O,-1.475,-1.126